# Computed acidities (isolated molecules, 298.15 K, ±0.02 eV)

## C#CC1CCCCN1

ion formed	atom	deprotonation enthalpy (eV)
[C-]#CC1CCCCN1	C	16.300
C#CC1CCCC[N-]1	N	16.704

## C1CCC(C2CC2)NC1

ion formed	atom	deprotonation enthalpy (eV)
C1CCC(C2CC2)[N-]C1	N	16.800

## C1CCNCC1

ion formed	atom	deprotonation enthalpy (eV)
C1CC[N-]CC1	N	16.979